Interaction energies (calculated, isolated molecules, molecules kept rigid in the shapes that they have in contact, zero with the same shapes far apart, ±0.4 kJ/mol)

C=C[C@@H](F)CC and formaldehyde, C=O, F···C

distance (Å): interaction energy (kJ/mol)
- 2.43: -7
- 2.63: -13
- 2.83: -14
- 3.03: -13
- 3.23: -12
- 3.53: -9
- 3.83: -7
- 4.33: -4
- 4.83: -3
- 5.83: -1
- 6.83: -1
- 8.83: 0

O=NCC[SiH3] and ammonia, N, N···N

- 2.84: -9
- 3.04: -15
- 3.24: -17
- 3.44: -16
- 3.64: -14
- 3.94: -11
- 4.24: -8
- 4.74: -5
- 5.24: -3
- 6.24: -2
- 7.24: -1
- 9.24: 0

O=C=CCF and ethanol, CCO, C···O

- 2.69: -11
- 2.89: -22
- 3.09: -24
- 3.29: -23
- 3.49: -20
- 3.79: -15
- 4.09: -12
- 4.59: -7
- 5.09: -5
- 6.09: -2
- 7.09: -1
- 9.09: 0

C=CC/C=C/S and aniline, Nc1ccccc1, S···N

- 3.28: -14
- 3.48: -25
- 3.68: -27
- 3.88: -26
- 4.08: -23
- 4.38: -18
- 4.68: -14
- 5.18: -9
- 5.68: -6
- 6.68: -3
- 7.68: -1
- 9.68: -1

O=CF and hydrogen chloride, Cl, O···Cl

- 2.85: -4
- 3.05: -14
- 3.25: -16
- 3.45: -15
- 3.65: -13
- 3.95: -9
- 4.25: -7
- 4.75: -4
- 5.25: -2
- 6.25: -1
- 7.25: 0
- 9.25: 0

COCC(=O)S and tetrahydrofuran, C1CCOC1, S···O

- 2.84: -13
- 3.04: -29
- 3.24: -33
- 3.44: -31
- 3.64: -27
- 3.94: -20
- 4.24: -15
- 4.74: -9
- 5.24: -5
- 6.24: -2
- 7.24: -1
- 9.24: 0